Conformers, calculated (gas phase, atoms numbered as in the SMILES, hydrogens last, from a machine-learned potential, ±0.1 kcal/mol)

O=C(OCOC(F)(F)F)n1nnnc1C(F)(F)F

conformer: shape | relative energy (kcal/mol)
1: O1-C2-O3-C4 4°; C2-O3-C4-O5 79°; O3-C4-O5-C6 84°; C4-O5-C6-F7 -61°; O1-C2-N10-N11 -178° | 0.00
2: O1-C2-O3-C4 -6°; C2-O3-C4-O5 -106°; O3-C4-O5-C6 84°; C4-O5-C6-F7 55°; O1-C2-N10-N11 -179° | 0.30
3: O1-C2-O3-C4 -5°; C2-O3-C4-O5 -106°; O3-C4-O5-C6 84°; C4-O5-C6-F7 174°; O1-C2-N10-N11 176° | 0.32
4: O1-C2-O3-C4 -2°; C2-O3-C4-O5 -80°; O3-C4-O5-C6 -86°; C4-O5-C6-F7 179°; O1-C2-N10-N11 5° | 0.84
5: O1-C2-O3-C4 1°; C2-O3-C4-O5 176°; O3-C4-O5-C6 -89°; C4-O5-C6-F7 178°; O1-C2-N10-N11 179° | 1.36

O=C(OCO[C@H]1CCOCN1)[C@H]1C[C@H]2CC[C@@H]2CCN1

1: O1-C2-O3-C4 -10°; C2-O3-C4-O5 -94°; O3-C4-O5-C6 74°; C4-O5-C6-C7 153°; O1-C2-C12-C13 -131°; O5 on C6 equatorial | 0.00
2: O1-C2-O3-C4 0°; C2-O3-C4-O5 178°; O3-C4-O5-C6 -76°; C4-O5-C6-C7 166°; O1-C2-C12-C13 -139°; O5 on C6 equatorial; hydrogen bond N20-H···O1 2.18 Å | 0.83
3: O1-C2-O3-C4 -1°; C2-O3-C4-O5 79°; O3-C4-O5-C6 -119°; C4-O5-C6-C7 167°; O1-C2-C12-C13 11°; O5 on C6 equatorial | 1.85
4: O1-C2-O3-C4 -1°; C2-O3-C4-O5 -85°; O3-C4-O5-C6 -73°; C4-O5-C6-C7 168°; O1-C2-C12-C13 -93°; O5 on C6 equatorial | 2.31
5: O1-C2-O3-C4 -3°; C2-O3-C4-O5 -83°; O3-C4-O5-C6 -70°; C4-O5-C6-C7 169°; O1-C2-C12-C13 100°; O5 on C6 equatorial | 2.57

O=C(OCO[C@H]1CCOCN1)[C@H]1C[C@@H]2CC[C@@H]2CCN1

1: O1-C2-O3-C4 6°; C2-O3-C4-O5 75°; O3-C4-O5-C6 -119°; C4-O5-C6-C7 163°; O1-C2-C12-C13 -103°; O5 on C6 equatorial | 0.00
2: O1-C2-O3-C4 -6°; C2-O3-C4-O5 -99°; O3-C4-O5-C6 71°; C4-O5-C6-C7 148°; O1-C2-C12-C13 -33°; O5 on C6 equatorial; hydrogen bond N20-H···N11 2.24 Å | 1.32
3: O1-C2-O3-C4 -11°; C2-O3-C4-O5 -75°; O3-C4-O5-C6 -68°; C4-O5-C6-C7 163°; O1-C2-C12-C13 -47°; O5 on C6 equatorial | 1.87
4: O1-C2-O3-C4 11°; C2-O3-C4-O5 111°; O3-C4-O5-C6 -78°; C4-O5-C6-C7 164°; O1-C2-C12-C13 105°; O5 on C6 equatorial | 2.07
5: O1-C2-O3-C4 1°; C2-O3-C4-O5 174°; O3-C4-O5-C6 74°; C4-O5-C6-C7 154°; O1-C2-C12-C13 -99°; O5 on C6 axial | 2.98

O=C(OCOCCCc1ccc[nH]1)c1nnn[nH]1

1: O1-C2-O3-C4 1°; C2-O3-C4-O5 177°; O3-C4-O5-C6 79°; C4-O5-C6-C7 -150°; O5-C6-C7-C8 72°; hydrogen bond N13-H···N15 2.19 Å | 0.00
2: O1-C2-O3-C4 -1°; C2-O3-C4-O5 169°; O3-C4-O5-C6 82°; C4-O5-C6-C7 -76°; O5-C6-C7-C8 -57°; hydrogen bond N13-H···N15 2.10 Å | 0.55
3: O1-C2-O3-C4 -5°; C2-O3-C4-O5 -171°; O3-C4-O5-C6 70°; C4-O5-C6-C7 -170°; O5-C6-C7-C8 59° | 1.40
4: O1-C2-O3-C4 -10°; C2-O3-C4-O5 -83°; O3-C4-O5-C6 -60°; C4-O5-C6-C7 114°; O5-C6-C7-C8 -167° | 2.57
5: O1-C2-O3-C4 8°; C2-O3-C4-O5 87°; O3-C4-O5-C6 55°; C4-O5-C6-C7 68°; O5-C6-C7-C8 -162° | 3.82

O=C(OCOc1cccc2ccccc12)[C@H]1CC[C@@H]2CCC[C@@H]21

1: O1-C2-O3-C4 -15°; C2-O3-C4-O5 -111°; O3-C4-O5-C6 63°; C4-O5-C6-C7 43°; O1-C2-C16-C17 -12° | 0.00
2: O1-C2-O3-C4 -6°; C2-O3-C4-O5 -80°; O3-C4-O5-C6 -72°; C4-O5-C6-C7 7°; O1-C2-C16-C17 133° | 0.45
3: O1-C2-O3-C4 -3°; C2-O3-C4-O5 -84°; O3-C4-O5-C6 -75°; C4-O5-C6-C7 12°; O1-C2-C16-C17 -106° | 0.53
4: O1-C2-O3-C4 -2°; C2-O3-C4-O5 -167°; O3-C4-O5-C6 -75°; C4-O5-C6-C7 7°; O1-C2-C16-C17 -24° | 1.09
5: O1-C2-O3-C4 18°; C2-O3-C4-O5 76°; O3-C4-O5-C6 63°; C4-O5-C6-C7 7°; O1-C2-C16-C17 142° | 1.27

O=C(OCOc1nnns1)[C@]12CN[C@@H](C(F)(F)F)C[C@H]1CCO2

1: O1-C2-O3-C4 -6°; C2-O3-C4-O5 -76°; O3-C4-O5-C6 -71°; C4-O5-C6-N7 -5°; O1-C2-C11-C12 -121°; C2 on C11 equatorial; O23 on C11 axial; C15 on C14 equatorial; C21 on C20 equatorial | 0.00
2: O1-C2-O3-C4 -4°; C2-O3-C4-O5 -80°; O3-C4-O5-C6 176°; C4-O5-C6-N7 4°; O1-C2-C11-C12 -124°; C2 on C11 equatorial; O23 on C11 axial; C15 on C14 equatorial; C21 on C20 equatorial | 1.08
3: O1-C2-O3-C4 4°; C2-O3-C4-O5 78°; O3-C4-O5-C6 70°; C4-O5-C6-N7 3°; O1-C2-C11-C12 48°; C2 on C11 equatorial; O23 on C11 axial; C15 on C14 equatorial; C21 on C20 equatorial | 1.81
4: O1-C2-O3-C4 -15°; C2-O3-C4-O5 -77°; O3-C4-O5-C6 -63°; C4-O5-C6-N7 -1°; O1-C2-C11-C12 -149° | 2.04
5: O1-C2-O3-C4 -6°; C2-O3-C4-O5 -80°; O3-C4-O5-C6 -71°; C4-O5-C6-N7 -3°; O1-C2-C11-C12 -129°; C2 on C11 equatorial; O23 on C11 axial; C15 on C14 equatorial; C21 on C20 equatorial | 2.42